**Conformers, calculated (isolated molecules, atoms numbered as in the SMILES, hydrogens last, machine-learned potential, ±0.4 kJ/mol)**

COC(=O)/C(O)=C\C(=O)COc1ccccc1

conformer	shape	energy above the lowest (kJ/mol)
1	C1-O2-C3-O4 3°; O2-C3-C5-O6 -165°; C3-C5-O6-H21 -4°; C5-C7-C8-O9 41°; C7-C8-C10-O11 29°; hydrogen bond O6-H···O4 2.00 Å	0.00
2	C1-O2-C3-O4 -5°; O2-C3-C5-O6 161°; C3-C5-O6-H21 6°; C5-C7-C8-O9 -38°; C7-C8-C10-O11 -27°; hydrogen bond O6-H···O4 2.01 Å	0.08
3	C1-O2-C3-O4 2°; O2-C3-C5-O6 -26°; C3-C5-O6-H21 9°; C5-C7-C8-O9 148°; C7-C8-C10-O11 -17°	3.81
4	C1-O2-C3-O4 6°; O2-C3-C5-O6 -158°; C3-C5-O6-H21 -7°; C5-C7-C8-O9 36°; C7-C8-C10-O11 -23°; hydrogen bond O6-H···O4 2.03 Å	3.83

C=C(C)/C=C/C(=O)OCCCl

conformer	shape	energy above the lowest (kJ/mol)
1	C1-C2-C4-C5 -180°; C4-C5-C6-O7 1°; C5-C6-O8-C9 -179°; C6-O8-C9-C10 -81°; O8-C9-C10-Cl11 -174°	0.00
2	C1-C2-C4-C5 180°; C4-C5-C6-O7 -1°; C5-C6-O8-C9 -180°; C6-O8-C9-C10 -79°; O8-C9-C10-Cl11 -64°	0.34
3	C1-C2-C4-C5 180°; C4-C5-C6-O7 0°; C5-C6-O8-C9 -180°; C6-O8-C9-C10 -180°; O8-C9-C10-Cl11 -179°	2.12
4	C1-C2-C4-C5 180°; C4-C5-C6-O7 -1°; C5-C6-O8-C9 179°; C6-O8-C9-C10 -180°; O8-C9-C10-Cl11 68°	2.12
5	C1-C2-C4-C5 -180°; C4-C5-C6-O7 -179°; C5-C6-O8-C9 -179°; C6-O8-C9-C10 -81°; O8-C9-C10-Cl11 -174°	2.49

CC(C)C[C@H](Br)CC(=O)O

conformer	shape	energy above the lowest (kJ/mol)
1	C1-C2-C4-C5 -56°; C2-C4-C5-Br6 -61°; C4-C5-C7-C8 -71°; C5-C7-C8-O9 -15°; C7-C8-O10-H23 178°	0.00
2	C1-C2-C4-C5 -57°; C2-C4-C5-Br6 -60°; C4-C5-C7-C8 -178°; C5-C7-C8-O9 -135°; C7-C8-O10-H23 180°	3.38
3	C1-C2-C4-C5 179°; C2-C4-C5-Br6 -176°; C4-C5-C7-C8 -170°; C5-C7-C8-O9 36°; C7-C8-O10-H23 -178°	4.15
4	C1-C2-C4-C5 -172°; C2-C4-C5-Br6 -174°; C4-C5-C7-C8 -84°; C5-C7-C8-O9 -33°; C7-C8-O10-H23 176°	6.50
5	C1-C2-C4-C5 -179°; C2-C4-C5-Br6 179°; C4-C5-C7-C8 58°; C5-C7-C8-O9 -59°; C7-C8-O10-H23 -180°	7.77